Computed vibrations (gas phase, harmonic)

**COCC(=O)/C=C/CCN, C7H13NO2**

Vibrational wavenumbers, cm⁻¹: 25, 44, 76, 96, 121, 156, 167, 207, 241, 270, 356, 377, 407, 456, 522, 568, 638, 816, 840, 871, 906, 924, 967, 999, 1021, 1032, 1117, 1124, 1145, 1172, 1186, 1189, 1230, 1241, 1306, 1311, 1339, 1342, 1370, 1378, 1426, 1469, 1480, 1487, 1503, 1513, 1521, 1656, 1681, 1750, 2982, 3001, 3027, 3038, 3060, 3085, 3091, 3101, 3141, 3148, 3191, 3503, 3590
Zero-point energy: 124.4 kcal/mol
Entropy at 298.15 K (vibrations below 60 cm^-1 counted as 60): 454.0 J/(mol K)
Rotational constants (GHz): 1.993, 0.657, 0.559

**COCC(=O)/C=C\CCN, C7H13NO2**

Vibrational wavenumbers, cm⁻¹: 28, 49, 84, 106, 126, 147, 198, 218, 258, 283, 359, 388, 413, 457, 518, 624, 658, 782, 811, 862, 893, 915, 965, 1013, 1016, 1031, 1042, 1128, 1141, 1175, 1187, 1207, 1232, 1252, 1280, 1309, 1348, 1369, 1387, 1404, 1451, 1469, 1486, 1487, 1503, 1504, 1513, 1665, 1681, 1740, 3003, 3026, 3036, 3044, 3063, 3088, 3089, 3120, 3138, 3148, 3187, 3498, 3574
Zero-point energy: 124.6 kcal/mol
Entropy at 298.15 K (vibrations below 60 cm^-1 counted as 60): 447.6 J/(mol K)
Rotational constants (GHz): 2.846, 0.655, 0.595